Reaction energies, calculated (isolated molecules, 298.15 K, ±0.6 kcal/mol):

{"reaction": "CSc1nc([N+](=O)[O-])c([N+](=O)[O-])[nH]1 + water, O ⇌ CSc1nc([N+](=O)[O-])c[nH]1 + nitric acid, O[N+](=O)[O-]", "heat_of_reaction_kcal_per_mol": 18.2, "gibbs_energy_of_reaction_kcal_per_mol": 16.8}
{"reaction": "CSc1nc(N)c[nH]1 + 2 water, O ⇌ CSc1nc([N+](=O)[O-])c[nH]1 + 3 hydrogen, [H][H]", "heat_of_reaction_kcal_per_mol": 110.4, "gibbs_energy_of_reaction_kcal_per_mol": 107.5}
{"reaction": "O=[N+]([O-])c1c[nH]c(SCCl)n1 + hydrogen chloride, Cl ⇌ CSc1nc([N+](=O)[O-])c[nH]1 + chlorine, ClCl", "heat_of_reaction_kcal_per_mol": 25.1, "gibbs_energy_of_reaction_kcal_per_mol": 24.1}
{"reaction": "CS(=O)c1nc([N+](=O)[O-])c[nH]1 + water, O ⇌ CSc1nc([N+](=O)[O-])c[nH]1 + hydrogen peroxide, OO", "heat_of_reaction_kcal_per_mol": 48.8, "gibbs_energy_of_reaction_kcal_per_mol": 47.1}
{"reaction": "CSc1nc([N+](=O)[O-])c(Cl)[nH]1 + hydrogen chloride, Cl ⇌ CSc1nc([N+](=O)[O-])c[nH]1 + chlorine, ClCl", "heat_of_reaction_kcal_per_mol": 22.9, "gibbs_energy_of_reaction_kcal_per_mol": 22.4}
{"reaction": "Cc1c[nH]c(Cl)n1 + hydrogen bromide, Br ⇌ Cc1c[nH]c(Br)n1 + hydrogen chloride, Cl", "heat_of_reaction_kcal_per_mol": -0.8, "gibbs_energy_of_reaction_kcal_per_mol": -0.8}
{"reaction": "Cc1nc(Br)[nH]c1Cl + hydrogen chloride, Cl ⇌ Cc1c[nH]c(Br)n1 + chlorine, ClCl", "heat_of_reaction_kcal_per_mol": 26.2, "gibbs_energy_of_reaction_kcal_per_mol": 25.9}
{"reaction": "Cc1nc(Br)[nH]c1[N+](=O)[O-] + water, O ⇌ Cc1c[nH]c(Br)n1 + nitric acid, O[N+](=O)[O-]", "heat_of_reaction_kcal_per_mol": 28.3, "gibbs_energy_of_reaction_kcal_per_mol": 27.2}
{"reaction": "ClCc1c[nH]c(Br)n1 + hydrogen chloride, Cl ⇌ Cc1c[nH]c(Br)n1 + chlorine, ClCl", "heat_of_reaction_kcal_per_mol": 26.2, "gibbs_energy_of_reaction_kcal_per_mol": 25.7}
{"reaction": "Cc1nc(C(C)C)[nH]c1[N+](=O)[O-] + water, O ⇌ Cc1c[nH]c(C(C)C)n1 + nitric acid, O[N+](=O)[O-]", "heat_of_reaction_kcal_per_mol": 30.9, "gibbs_energy_of_reaction_kcal_per_mol": 29.7}
{"reaction": "CC(C)c1nc(CCl)c[nH]1 + hydrogen chloride, Cl ⇌ Cc1c[nH]c(C(C)C)n1 + chlorine, ClCl", "heat_of_reaction_kcal_per_mol": 27.1, "gibbs_energy_of_reaction_kcal_per_mol": 26.5}
{"reaction": "propane, CCC + Cc1c[nH]c(C)n1 ⇌ Cc1c[nH]c(C(C)C)n1 + methane, C", "heat_of_reaction_kcal_per_mol": -3.9, "gibbs_energy_of_reaction_kcal_per_mol": -1.6}
{"reaction": "Cc1c[nH]c(C(C)(C)Cl)n1 + hydrogen chloride, Cl ⇌ Cc1c[nH]c(C(C)C)n1 + chlorine, ClCl", "heat_of_reaction_kcal_per_mol": 33.1, "gibbs_energy_of_reaction_kcal_per_mol": 32.0}
{"reaction": "ethane, CC + CCc1nc(C)c[nH]1 ⇌ Cc1c[nH]c(C(C)C)n1 + methane, C", "heat_of_reaction_kcal_per_mol": -4.2, "gibbs_energy_of_reaction_kcal_per_mol": -3.1}
{"reaction": "NC(=O)c1nc(CCl)c[nH]1 + hydrogen chloride, Cl ⇌ Cc1c[nH]c(C(N)=O)n1 + chlorine, ClCl", "heat_of_reaction_kcal_per_mol": 26.4, "gibbs_energy_of_reaction_kcal_per_mol": 25.7}
{"reaction": "Cc1c[nH]c(C(=O)O)n1 + ammonia, N ⇌ Cc1c[nH]c(C(N)=O)n1 + water, O", "heat_of_reaction_kcal_per_mol": -4.5, "gibbs_energy_of_reaction_kcal_per_mol": -4.9}
{"reaction": "Cc1c[nH]c(C)n1 + formamide, NC=O ⇌ Cc1c[nH]c(C(N)=O)n1 + methane, C", "heat_of_reaction_kcal_per_mol": -12.9, "gibbs_energy_of_reaction_kcal_per_mol": -9.8}
{"reaction": "Cc1nc(C(N)=O)[nH]c1[N+](=O)[O-] + water, O ⇌ Cc1c[nH]c(C(N)=O)n1 + nitric acid, O[N+](=O)[O-]", "heat_of_reaction_kcal_per_mol": 27.4, "gibbs_energy_of_reaction_kcal_per_mol": 26.1}